Calculated positions (Å) and forces (eV/Å, ±0.009), distorted molecules. Atoms in the order of the SMILES, hydrogens last

C[Si](C)(C)[C@H]1C=CCC[C@H]1CO

Energy above the relaxed shape: 7.815 eV

atom  x (Å)   y (Å)   z (Å)   Fx (eV/Å)  Fy (eV/Å)  Fz (eV/Å)
C1    -1.555  -1.307  -2.014  -2.739     6.411      -0.648
Si2   -0.240  0.039   -1.509  1.204      -4.506     0.556
C3    1.029   0.073   -2.797  2.970      0.007      1.154
C4    -0.928  1.594   -1.279  -1.159     4.861      2.073
C5    0.692   -0.537  0.073   -4.659     -5.420     1.225
C6    1.949   0.097   0.209   -1.538     2.278      6.163
C7    2.380   0.755   1.330   -2.779     0.964      -0.666
C8    1.392   1.312   2.470   1.975      -5.889     -4.346
C9    0.111   0.878   2.106   -3.166     -8.786     7.712
C10   -0.064  -0.751  1.472   -1.754     7.324      -0.844
C11   -1.567  -1.086  1.657   5.362      -1.296     -13.531
O12   -1.499  -2.540  1.044   -0.875     1.001      1.646
H13   -2.014  -1.052  -3.118  0.850      -0.288     2.820
H14   -1.259  -2.254  -2.106  1.219      -3.817     0.279
H15   -2.340  -1.056  -1.181  0.792      -1.167     -1.793
H16   1.713   0.998   -2.551  -0.763     -2.048     -0.570
H17   1.585   -0.962  -2.874  -0.854     2.301      -0.070
H18   0.512   0.337   -3.670  -0.434     0.054      -1.688
H19   -0.321  2.484   -0.802  -0.802     -1.976     -1.112
H20   -1.415  1.962   -2.141  0.039      0.644      -1.577
H21   -1.828  1.574   -0.678  -0.142     -0.382     0.843
H22   0.780   -1.732  -0.147  0.561      2.445      -0.308
H23   2.513   -0.332  -0.430  4.932      -1.543     -4.603
H24   3.207   1.384   1.298   2.132      0.182      -0.133
H25   1.673   0.771   3.255   1.592      -0.984     3.962
H26   1.476   2.263   2.395   0.866      6.277      0.637
H27   -0.748  0.771   3.023   2.385      0.900      -1.947
H28   -0.285  1.355   1.444   -4.606     5.830      -7.391
H29   0.450   -1.178  2.211   2.473      -2.746     2.156
H30   -1.932  -1.166  2.500   -3.343     -0.613     8.214
H31   -2.160  -0.512  0.859   0.396      -0.450     1.768
H32   -1.597  -2.507  0.092   -0.132     0.432      0.017

OB(O)CSCc1ccccc1

Energy above the relaxed shape: 2.124 eV

atom  x (Å)   y (Å)   z (Å)   Fx (eV/Å)  Fy (eV/Å)  Fz (eV/Å)
O1    0.188   -2.586  -1.225  -0.644     -8.741     2.584
B2    0.503   -1.429  -1.486  3.358      7.675      -1.087
O3    1.779   -0.935  -1.090  -1.916     -0.018     -0.865
C4    -0.488  -0.443  -2.302  -0.817     -1.668     -2.588
S5    -0.265  1.342   -2.279  0.053      -0.761     -0.130
C6    -1.080  1.698   -0.717  0.165      3.304      -1.736
C7    -0.469  1.050   0.406   1.051      1.085      0.784
C8    -1.005  -0.097  0.899   -2.120     -3.573     1.573
C9    -0.442  -0.832  1.975   0.939      1.181      1.718
C10   0.686   -0.288  2.673   1.160      -1.102     -1.668
C11   1.295   0.825   2.046   1.203      2.850      1.528
C12   0.671   1.617   0.988   1.497      -2.288     2.073
H13   0.881   -3.152  -0.734  -1.707     1.627      -1.264
H14   1.669   -0.015  -1.364  0.786      0.244      0.269
H15   -0.437  -0.691  -3.464  0.338      0.301      2.182
H16   -1.551  -0.751  -2.135  0.648      0.573      0.211
H17   -0.880  2.820   -0.726  -0.453     -1.172     0.511
H18   -2.139  1.582   -0.827  -0.563     -0.372     0.045
H19   -2.006  -0.549  0.556   1.702      1.082      -0.018
H20   -0.883  -1.693  2.498   -0.250     0.309      -0.996
H21   1.302   -0.896  3.456   -1.582     1.336      -1.327
H22   2.248   1.313   2.626   -2.296     -1.283     -1.729
H23   1.173   2.544   0.675   -0.550     -0.592     -0.069

[O-]/[O+]=C/c1ccccc1

Energy above the relaxed shape: 0.378 eV

atom  x (Å)   y (Å)   z (Å)   Fx (eV/Å)  Fy (eV/Å)  Fz (eV/Å)
O1    1.251   3.658   1.472   0.424      -0.048     -0.131
O2    0.499   2.581   1.135   -2.479     1.227      1.232
C3    0.979   1.618   0.543   6.496      0.754      -1.293
C4    0.338   0.463   0.139   -1.942     -1.350     -0.171
C5    1.014   -0.561  -0.533  0.191      0.091      0.006
C6    0.337   -1.708  -0.920  0.011      0.037      0.009
C7    -1.019  -1.841  -0.640  0.013      0.036      0.021
C8    -1.698  -0.822  0.029   -0.091     0.036      0.038
C9    -1.030  0.326   0.419   -0.233     -0.407     -0.139
H10   2.140   1.765   0.319   -2.372     -0.418     0.404
H11   2.069   -0.451  -0.748  -0.006     0.024      0.013
H12   0.864   -2.497  -1.438  -0.003     0.031      0.017
H13   -1.547  -2.734  -0.939  -0.011     -0.015     -0.009
H14   -2.751  -0.927  0.244   -0.001     -0.016     -0.006
H15   -1.551  1.117   0.936   0.005      0.017      0.009

O=[N+]([O-])c1ccc(CCCOC(F)(F)F)cc1

Energy above the relaxed shape: 4.592 eV

atom  x (Å)   y (Å)   z (Å)   Fx (eV/Å)  Fy (eV/Å)  Fz (eV/Å)
O1    -2.472  -0.220  -4.318  -1.946     0.837      -4.855
N2    -1.813  -1.050  -3.759  -2.946     7.588      4.798
O3    -1.398  -2.055  -4.068  2.411      -5.850     -2.445
C4    -1.713  -0.466  -2.401  5.574      -7.627     1.887
C5    -2.105  0.679   -1.916  -0.871     2.697      0.745
C6    -1.789  1.066   -0.536  1.103      -2.670     -0.262
C7    -1.091  0.181   0.362   -2.570     -1.647     -7.655
C8    -0.816  0.586   1.688   1.432      -2.812     3.261
C9    0.402   1.389   1.818   2.000      5.402      -1.169
C10   1.720   0.919   1.370   -0.478     -2.535     -5.863
O11   1.986   -0.325  1.992   1.198      1.533      0.082
C12   3.123   -0.926  1.551   -5.592     -4.995     2.438
F13   4.187   -0.304  1.523   3.009      2.182      -0.421
F14   3.186   -1.946  2.519   1.050      0.709      -1.497
F15   2.839   -1.532  0.381   1.003      0.370      0.075
C16   -0.745  -1.169  -0.336  1.635      3.897      5.899
C17   -0.859  -1.420  -1.631  -2.045     1.757      0.012
H18   -2.605  1.204   -2.748  -0.073     0.793      1.337
H19   -2.035  2.019   -0.173  -0.549     1.217      0.172
H20   -0.665  -0.346  2.363   -0.644     1.403      -0.879
H21   -1.586  1.203   2.041   -1.325     0.441      0.776
H22   0.256   2.382   1.120   0.212      -2.066     1.601
H23   0.704   1.838   2.783   -1.369     -0.422     0.235
H24   1.691   0.656   0.109   -0.218     0.642      3.112
H25   2.513   1.633   1.357   0.521      0.511      0.984
H26   -0.095  -1.654  0.424   -0.480     -0.793     -1.172
H27   -0.398  -2.328  -1.912  -0.042     -0.561     -1.200